## Conformers of C=C[C@@H]1[C@@H](C[C@H](C=O)Cc2ccccc2)NC[C@H]1C(=O)OC, computed (gas phase, atoms numbered as in the SMILES, hydrogens last, machine-learned potential, ±0.004 eV)

conformer  shape                                                                                        energy above the lowest (eV)
1          C1-C2-C3-C4 -115°; C3-C4-C5-C6 177°; C4-C5-C6-C7 -173°; C5-C6-C7-O8 -3°; C5-C6-C9-C10 -173°  0.000
2          C1-C2-C3-C4 -125°; C3-C4-C5-C6 -71°; C4-C5-C6-C7 -93°; C5-C6-C7-O8 -2°; C5-C6-C9-C10 -72°    0.025
3          C1-C2-C3-C4 -114°; C3-C4-C5-C6 -162°; C4-C5-C6-C7 62°; C5-C6-C7-O8 -131°; C5-C6-C9-C10 -63°  0.030
4          C1-C2-C3-C4 132°; C3-C4-C5-C6 175°; C4-C5-C6-C7 -73°; C5-C6-C7-O8 -50°; C5-C6-C9-C10 -179°   0.039
5          C1-C2-C3-C4 -117°; C3-C4-C5-C6 -173°; C4-C5-C6-C7 52°; C5-C6-C7-O8 90°; C5-C6-C9-C10 -57°    0.054